**Bond dissociation enthalpies, calculated (isolated molecules, 298.15 K, ±0.6 kcal/mol)**

**CSc1cccc(C(=O)OC[N+](=O)[O-])c1**

bond: radicals formed; bond dissociation enthalpy (kcal/mol)
C-S: [CH3] + O=C(OC[N+](=O)[O-])c1cccc([S])c1; 69.0
C-S: C[S] + O=C(OC[N+](=O)[O-])c1c[c]ccc1; 87.1
C-C: CSc1c[c]ccc1 + O=[C]OC[N+](=O)[O-]; 111.3
C-O: CSc1cccc([C]=O)c1 + [O]C[N+](=O)[O-]; 99.2
C-O: CSc1cccc(C([O])=O)c1 + [CH2][N+](=O)[O-]; 87.4
C-H: [CH2]Sc1cccc(C(=O)OC[N+](=O)[O-])c1 + [H]; 94.8
C-H: CSc1[c]ccc(C(=O)OC[N+](=O)[O-])c1 + [H]; 112.9
C-H: CSc1c[c]cc(C(=O)OC[N+](=O)[O-])c1 + [H]; 113.2
C-H: CSc1cc[c]c(C(=O)OC[N+](=O)[O-])c1 + [H]; 114.5
C-H: CSc1cccc(C(=O)O[CH][N+](=O)[O-])c1 + [H]; 99.8
C-H: CSc1[c]c(C(=O)OC[N+](=O)[O-])ccc1 + [H]; 114.3
C-N: [CH2]OC(=O)c1cccc(SC)c1 + O=[N+][O-]; 58.4

**Cc1cccc(C(=O)OCBr)c1**

C-C: [CH3] + O=C(OCBr)c1c[c]ccc1; 103.9
C-C: Cc1c[c]ccc1 + O=[C]OCBr; 108.9
C-O: Cc1cccc([C]=O)c1 + [O]CBr; 96.7
C-O: Cc1cccc(C([O])=O)c1 + [CH2]Br; 86.5
C-Br: [CH2]OC(=O)c1cccc(C)c1 + [Br]; 67.8
C-H: [CH2]c1cccc(C(=O)OCBr)c1 + [H]; 90.1
C-H: Cc1[c]ccc(C(=O)OCBr)c1 + [H]; 112.7
C-H: Cc1c[c]cc(C(=O)OCBr)c1 + [H]; 113.0
C-H: Cc1cc[c]c(C(=O)OCBr)c1 + [H]; 114.1
C-H: Cc1cccc(C(=O)O[CH]Br)c1 + [H]; 99.1
C-H: Cc1[c]c(C(=O)OCBr)ccc1 + [H]; 114.7

**Cc1cccc(C(=O)OCC(=O)O)c1**

C-C: [CH3] + O=C(O)COC(=O)c1c[c]ccc1; 103.7
C-C: Cc1c[c]ccc1 + O=[C]OCC(=O)O; 109.2
C-O: Cc1cccc([C]=O)c1 + [O]CC(=O)O; 101.0
C-O: Cc1cccc(C([O])=O)c1 + [CH2]C(=O)O; 82.4
C-C: [CH2]OC(=O)c1cccc(C)c1 + O=[C]O; 89.3
C-O: Cc1cccc(C(=O)OC[C]=O)c1 + [OH]; 109.0
C-H: [CH2]c1cccc(C(=O)OCC(=O)O)c1 + [H]; 90.0
C-H: Cc1[c]ccc(C(=O)OCC(=O)O)c1 + [H]; 112.6
C-H: Cc1c[c]cc(C(=O)OCC(=O)O)c1 + [H]; 112.8
C-H: Cc1cc[c]c(C(=O)OCC(=O)O)c1 + [H]; 114.0
C-H: Cc1cccc(C(=O)O[CH]C(=O)O)c1 + [H]; 91.8
O-H: Cc1cccc(C(=O)OCC([O])=O)c1 + [H]; 111.1
C-H: Cc1[c]c(C(=O)OCC(=O)O)ccc1 + [H]; 113.6

**Cc1cccc(C(=O)OCC(C)(C)C)c1**

C-C: [CH3] + CC(C)(C)COC(=O)c1c[c]ccc1; 103.5
C-C: Cc1c[c]ccc1 + CC(C)(C)CO[C]=O; 107.5
C-O: Cc1cccc([C]=O)c1 + CC(C)(C)C[O]; 99.9
C-O: Cc1cccc(C([O])=O)c1 + [CH2]C(C)(C)C; 90.7
C-C: [CH2]OC(=O)c1cccc(C)c1 + C[C](C)C; 87.5
C-C: C[C](C)COC(=O)c1cccc(C)c1 + [CH3]; 87.9
C-H: [CH2]c1cccc(C(=O)OCC(C)(C)C)c1 + [H]; 90.2
C-H: Cc1[c]ccc(C(=O)OCC(C)(C)C)c1 + [H]; 112.6
C-H: Cc1c[c]cc(C(=O)OCC(C)(C)C)c1 + [H]; 112.7
C-H: Cc1cc[c]c(C(=O)OCC(C)(C)C)c1 + [H]; 113.8
C-H: Cc1cccc(C(=O)O[CH]C(C)(C)C)c1 + [H]; 98.5
C-H: [CH2]C(C)(C)COC(=O)c1cccc(C)c1 + [H]; 102.7
C-H: Cc1[c]c(C(=O)OCC(C)(C)C)ccc1 + [H]; 113.4